# Computed reaction thermochemistry (isolated molecules, 298.15 K, ±0.5 to 1 kcal/mol)

reaction: type | ΔH (kcal/mol) | Gibbs energy of reaction (kcal/mol)
- [N-]=[N+]=NC(=O)Cc1ccc(C(F)(F)F)cc1 + acetylene (C#C) ⇌ O=C(Cc1ccc(C(F)(F)F)cc1)n1ccnn1: addition of acetylene to the azide | -60.8 | -47.7
- [N-]=[N+]=NC(=O)Cc1ccc(C(F)(F)F)cc1 + methane (C) ⇌ CCc1ccc(C(F)(F)F)cc1 + [N-]=[N+]=NC=O: exchange of groups with methane | 8.7 | 6.1
- [N-]=[N+]=NC(=O)Cc1ccc(C(F)(F)F)cc1 + nitric acid (O[N+](=O)[O-]) ⇌ [N-]=[N+]=NC(=O)Cc1ccc(C(F)(F)F)c([N+](=O)[O-])c1 + water (O): nitration of the aromatic ring with nitric acid | -21.5 | -19.6
- [N-]=[N+]=NC(=O)Cc1ccc(C(F)(F)F)cc1 + chlorine (ClCl) ⇌ [N-]=[N+]=NC(=O)Cc1ccc(C(F)(F)F)cc1Cl + hydrogen chloride (Cl): chlorination of the aromatic ring | -28.9 | -28.0
- [N-]=[N+]=NC(=O)Cc1ccc(C(F)(F)F)cc1 + hydrogen ([H][H]) ⇌ NC(=O)Cc1ccc(C(F)(F)F)cc1 + nitrogen (N#N): reduction of the azide with hydrogen | -83.9 | -86.4
- [N-]=[N+]=NC(=O)Cc1ccc(C(F)(F)F)cc1 + chlorine (ClCl) ⇌ [N-]=[N+]=NC(=O)Cc1ccc(C(F)(F)F)c(Cl)c1 + hydrogen chloride (Cl): chlorination of the aromatic ring | -25.9 | -25.0
- [N-]=[N+]=NC(=O)Cc1ccc(C(F)(F)F)cc1 + nitric acid (O[N+](=O)[O-]) ⇌ [N-]=[N+]=NC(=O)Cc1ccc(C(F)(F)F)cc1[N+](=O)[O-] + water (O): nitration of the aromatic ring with nitric acid | -27.1 | -24.9
- [N-]=[N+]=NC(=O)Cc1ccc(C(F)(F)F)cc1 + chlorine (ClCl) ⇌ [N-]=[N+]=NC(=O)C(Cl)c1ccc(C(F)(F)F)cc1 + hydrogen chloride (Cl): chlorination of a saturated carbon | -24.5 | -23.8
- [N-]=[N+]=NC(=O)Cc1ccc(N)cc1 + methane (C) ⇌ CCc1ccc(N)cc1 + [N-]=[N+]=NC=O: exchange of groups with methane | 10.1 | 7.7
- [N-]=[N+]=NC(=O)Cc1ccc(N)cc1 + chlorine (ClCl) ⇌ [N-]=[N+]=NC(=O)Cc1ccc(N)c(Cl)c1 + hydrogen chloride (Cl): chlorination of the aromatic ring | -30.4 | -29.5
- [N-]=[N+]=NC(=O)Cc1ccc(N)cc1 + hydrogen ([H][H]) ⇌ NC(=O)Cc1ccc(N)cc1 + nitrogen (N#N): reduction of the azide with hydrogen | -84.2 | -86.5
- [N-]=[N+]=NC(=O)Cc1ccc(N)cc1 + methane (C) ⇌ CC(=O)N=[N+]=[N-] + Cc1ccc(N)cc1: exchange of groups with methane | 2.2 | -1.2
- [N-]=[N+]=NC(=O)Cc1ccc(N)cc1 + nitric acid (O[N+](=O)[O-]) ⇌ [N-]=[N+]=NC(=O)Cc1ccc(N)cc1[N+](=O)[O-] + water (O): nitration of the aromatic ring with nitric acid | -29.5 | -27.2
- [N-]=[N+]=NC(=O)Cc1ccc(N)cc1 + chlorine (ClCl) ⇌ [N-]=[N+]=NC(=O)Cc1ccc(N)cc1Cl + hydrogen chloride (Cl): chlorination of the aromatic ring | -29.9 | -29.1
- [N-]=[N+]=NC(=O)Cc1ccc(N)cc1 + acetylene (C#C) ⇌ Nc1ccc(CC(=O)n2ccnn2)cc1: addition of acetylene to the azide | -60.9 | -47.9
- [N-]=[N+]=NC(=O)Cc1ccc(N)cc1 + chlorine (ClCl) ⇌ [N-]=[N+]=NC(=O)C(Cl)c1ccc(N)cc1 + hydrogen chloride (Cl): chlorination of a saturated carbon | -25.7 | -25.0
- [N-]=[N+]=NC(=O)Cc1ccc([N+](=O)[O-])cc1 + methane (C) ⇌ CCc1ccc([N+](=O)[O-])cc1 + [N-]=[N+]=NC=O: exchange of groups with methane | 8.3 | 5.8
- [N-]=[N+]=NC(=O)Cc1ccc([N+](=O)[O-])cc1 + methane (C) ⇌ CC(=O)N=[N+]=[N-] + Cc1ccc([N+](=O)[O-])cc1: exchange of groups with methane | 0.4 | -3.2
- [N-]=[N+]=NC(=O)Cc1ccc([N+](=O)[O-])cc1 + nitric acid (O[N+](=O)[O-]) ⇌ [N-]=[N+]=NC(=O)Cc1ccc([N+](=O)[O-])cc1[N+](=O)[O-] + water (O): nitration of the aromatic ring with nitric acid | -26.3 | -24.1
- [N-]=[N+]=NC(=O)Cc1ccc([N+](=O)[O-])cc1 + nitric acid (O[N+](=O)[O-]) ⇌ [N-]=[N+]=NC(=O)Cc1ccc([N+](=O)[O-])c([N+](=O)[O-])c1 + water (O): nitration of the aromatic ring with nitric acid | -18.6 | -16.9
- [N-]=[N+]=NC(=O)Cc1ccc([N+](=O)[O-])cc1 ⇌ O=C=NCc1ccc([N+](=O)[O-])cc1 + nitrogen (N#N): rearrangement of the acyl azide to the isocyanate | -53.1 | -64.4
- [N-]=[N+]=NC(=O)Cc1ccc([N+](=O)[O-])cc1 + chlorine (ClCl) ⇌ [N-]=[N+]=NC(=O)C(Cl)c1ccc([N+](=O)[O-])cc1 + hydrogen chloride (Cl): chlorination of a saturated carbon | -24.2 | -23.6
- [N-]=[N+]=NC(=O)Cc1ccc([N+](=O)[O-])cc1 + chlorine (ClCl) ⇌ [N-]=[N+]=NC(=O)Cc1ccc([N+](=O)[O-])c(Cl)c1 + hydrogen chloride (Cl): chlorination of the aromatic ring | -22.0 | -21.3
- [N-]=[N+]=NC(=O)Cc1ccc([N+](=O)[O-])cc1 + hydrogen ([H][H]) ⇌ NC(=O)Cc1ccc([N+](=O)[O-])cc1 + nitrogen (N#N): reduction of the azide with hydrogen | -83.8 | -86.3
- C#CCC(=O)NC + chlorine (ClCl) ⇌ C#CC(Cl)C(=O)NC + hydrogen chloride (Cl): chlorination of a saturated carbon | -22.5 | -21.9
- C#CCC(=O)NC + chlorine (ClCl) ⇌ C#CCC(=O)NCCl + hydrogen chloride (Cl): chlorination of a saturated carbon | -29.2 | -28.1
- C#CCC(=O)NC + water (O) ⇌ carboxymethylacetylene (C#CCC(=O)O) + methylamine (CN): hydrolysis of the C(=O)-N bond | 9.9 | 9.3
- C#CCC(=O)NC + hydrogen ([H][H]) ⇌ C=CCC(=O)NC: hydrogenation of the C#C bond to C=C | -38.8 | -30.1
- C#CCC(=O)NC + methane (C) ⇌ acetylene (C#C) + CCC(=O)NC: exchange of groups with methane | 7.7 | 7.5
- C#CCC(=O)NC + methane (C) ⇌ ethylacetylene (C#CCC) + CNC=O: exchange of groups with methane | 8.9 | 7.0
- C#CCC(=O)NCC + methane (C) ⇌ acetylene (C#C) + CCNC(=O)CC: exchange of groups with methane | 7.6 | 7.3
- C#CCC(=O)NCC + methane (C) ⇌ propyne (C#CC) + CCNC(C)=O: exchange of groups with methane | 2.4 | 0.4
- C#CCC(=O)NCC + chlorine (ClCl) ⇌ C#CCC(=O)NCCCl + hydrogen chloride (Cl): chlorination of a saturated carbon | -29.0 | -28.1
- C#CCC(=O)NCC + chlorine (ClCl) ⇌ C#CC(Cl)C(=O)NCC + hydrogen chloride (Cl): chlorination of a saturated carbon | -22.7 | -22.1
- C#CCC(=O)NCC + water (O) ⇌ carboxymethylacetylene (C#CCC(=O)O) + ethylamine (CCN): hydrolysis of the C(=O)-N bond | 10.0 | 8.7
- C#CCC(=O)NCC + hydrogen ([H][H]) ⇌ C=CCC(=O)NCC: hydrogenation of the C#C bond to C=C | -38.9 | -30.2
- C#CCC(=O)NCC#N + chlorine (ClCl) ⇌ C#CC(Cl)C(=O)NCC#N + hydrogen chloride (Cl): chlorination of a saturated carbon | -21.7 | -21.1
- C#CCC(=O)NCC#N + water (O) ⇌ carboxymethylacetylene (C#CCC(=O)O) + N#CCN: hydrolysis of the C(=O)-N bond | 6.4 | 5.0
- C#CCC(=O)NCC#N + methane (C) ⇌ C#CCC(=O)NCC + hydrogen cyanide (C#N): exchange of groups with methane | 4.5 | 4.1
- C#CCC(=O)NCC#N + chlorine (ClCl) ⇌ C#CCC(=O)NC(Cl)C#N + hydrogen chloride (Cl): chlorination of a saturated carbon | -25.1 | -24.4
- C#CCC(=O)NCC#N + methane (C) ⇌ C#CCC(=O)NC + acetonitrile (CC#N): exchange of groups with methane | -1.6 | -3.4
- C#CCC(=O)NCC#N + water (O) ⇌ C#CCC(=O)NCC(N)=O: addition of water to the C≡N bond | -23.1 | -11.0
- C#CCC(=O)NCC#N + hydrogen ([H][H]) ⇌ C=CCC(=O)NCC#N: hydrogenation of the C#C bond to C=C | -40.3 | -31.5
- C#CCC(=O)NCC(=O)OC + water (O) ⇌ C#CCC(=O)NCC(=O)O + methanol (CO): hydrolysis of the C(=O)-O bond | 5.2 | 4.0
- C#CCC(=O)NCC(=O)OC + methane (C) ⇌ ethylacetylene (C#CCC) + COC(=O)CNC=O: exchange of groups with methane | 8.6 | 6.6
- C#CCC(=O)NCC(=O)OC + hydrogen ([H][H]) ⇌ C=CCC(=O)NCC(=O)OC: hydrogenation of the C#C bond to C=C | -39.4 | -30.5
- C#CCC(=O)NCC(=O)OC + methane (C) ⇌ C#CCC(=O)NCC + methyl formate (COC=O): exchange of groups with methane | 8.7 | 6.7
- C#CCC(=O)NCC(=O)OC + chlorine (ClCl) ⇌ C#CCC(=O)NC(Cl)C(=O)OC + hydrogen chloride (Cl): chlorination of a saturated carbon | -26.8 | -26.0
- C#CCC(=O)NCC(=O)OC + chlorine (ClCl) ⇌ C#CC(Cl)C(=O)NCC(=O)OC + hydrogen chloride (Cl): chlorination of a saturated carbon | -22.3 | -21.5
- C#CCC(=O)NCC(=O)OC + water (O) ⇌ carboxymethylacetylene (C#CCC(=O)O) + COC(=O)CN: hydrolysis of the C(=O)-N bond | 9.0 | 7.2
- C#CCC(=O)NCC(C)(C)C + methane (C) ⇌ acetylene (C#C) + CCC(=O)NCC(C)(C)C: exchange of groups with methane | 7.7 | 7.4
- C#CCC(=O)NCC(C)(C)C + chlorine (ClCl) ⇌ C#CCC(=O)NCC(C)(C)CCl + hydrogen chloride (Cl): chlorination of a saturated carbon | -29.6 | -28.6
- C#CCC(=O)NCC(C)(C)C + water (O) ⇌ carboxymethylacetylene (C#CCC(=O)O) + CC(C)(C)CN: hydrolysis of the C(=O)-N bond | 10.9 | 9.1
- C#CCC(=O)NCC(C)(C)C + hydrogen ([H][H]) ⇌ C=CCC(=O)NCC(C)(C)C: hydrogenation of the C#C bond to C=C | -39.7 | -30.8
- C#CCC(=O)NCC(C)(C)C + methane (C) ⇌ propyne (C#CC) + CC(=O)NCC(C)(C)C: exchange of groups with methane | 2.6 | 0.4
- C#CCC(=O)NCC(C)(C)C + chlorine (ClCl) ⇌ C#CC(Cl)C(=O)NCC(C)(C)C + hydrogen chloride (Cl): chlorination of a saturated carbon | -23.0 | -22.2